# Bonds broken and formed (computed, gas phase, 298.15 K, bond dissociation enthalpies in kcal/mol, from a machine-learned potential, ±0.5 kcal/mol)

2-(2-hydroxyethyl)pyridine, OCCc1ccccn1 + ammonia, N → Nc1cccc(CCO)n1 + hydrogen, [H][H]: ΔH 5.3 kcal/mol
  broken: C-H in 2-(2-hydroxyethyl)pyridine, OCCc1ccccn1 107.8, N-H in ammonia, N 107.2
  formed: C-N in Nc1cccc(CCO)n1 105.6, H-H in hydrogen, [H][H] 104.1